## Effects of one substituent (calculated, isolated molecules, 298.15 K, from a machine-learned potential, ±0.02 eV)

### Bond dissociation enthalpy

substituent,molecule,product,bond dissociation enthalpy (eV)
vinyl,C=CCNC(=O)C(N)C=O,[CH2]C=C + [NH]C(=O)C(N)C=O,3.753
cyano,N#CCNC(=O)C(N)C=O,[CH2]C#N + [NH]C(=O)C(N)C=O,3.922
formyl,NC(C=O)C(=O)NCC=O,[NH]C(=O)C(N)C=O + [CH2]C=O,4.085
acetyl,CC(=O)CNC(=O)C(N)C=O,[CH2]C(C)=O + [NH]C(=O)C(N)C=O,4.169
chloro,NC(C=O)C(=O)NCCl,[NH]C(=O)C(N)C=O + [CH2]Cl,4.331
bromo,NC(C=O)C(=O)NCBr,[NH]C(=O)C(N)C=O + [CH2]Br,4.382
methyl,CCNC(=O)C(N)C=O,[CH2]C + [NH]C(=O)C(N)C=O,4.392
isopropyl,CC(C)CNC(=O)C(N)C=O,[CH2]C(C)C + [NH]C(=O)C(N)C=O,4.443
aminomethyl,NCCNC(=O)C(N)C=O,[CH2]CN + [NH]C(=O)C(N)C=O,4.451
hydroxymethyl,NC(C=O)C(=O)NCCO,[NH]C(=O)C(N)C=O + [CH2]CO,4.496
acetoxy,CC(=O)OCNC(=O)C(N)C=O,[CH2]OC(C)=O + [NH]C(=O)C(N)C=O,4.504
fluoro,NC(C=O)C(=O)NCF,[NH]C(=O)C(N)C=O + [CH2]F,4.596

substituent,molecule,product,bond dissociation enthalpy (eV)
carbamoyl,C=Cc1cccc(C(N)=O)c1,[CH]=Cc1cccc(C(N)=O)c1 + [H],4.809
vinyl,C=Cc1cccc(C=C)c1,[CH]=Cc1cccc(C=C)c1 + [H],4.809
2-thienyl,C=Cc1cccc(-c2cccs2)c1,[CH]=Cc1cccc(-c2cccs2)c1 + [H],4.812
oxiranyl,C=Cc1cccc(C2CO2)c1,[CH]=Cc1cccc(C2CO2)c1 + [H],4.812
propynyl,C=Cc1cccc(C#CC)c1,[CH]=Cc1cccc(C#CC)c1 + [H],4.814
chloro,C=Cc1cccc(Cl)c1,[CH]=Cc1cccc(Cl)c1 + [H],4.815
benzyl,C=Cc1cccc(Cc2ccccc2)c1,[CH]=Cc1cccc(Cc2ccccc2)c1 + [H],4.815
acetoxy,C=Cc1cccc(OC(C)=O)c1,[CH]=Cc1cccc(OC(C)=O)c1 + [H],4.815
methylsulfinyl,C=Cc1cccc(S(C)=O)c1,[CH]=Cc1cccc(S(C)=O)c1 + [H],4.820
aminomethyl,C=Cc1cccc(CN)c1,[CH]=Cc1cccc(CN)c1 + [H],4.850
phenyl,C=Cc1cccc(-c2ccccc2)c1,[CH]=Cc1cccc(-c2ccccc2)c1 + [H],4.854
4-pyridyl,C=Cc1cccc(-c2ccncc2)c1,[CH]=Cc1cccc(-c2ccncc2)c1 + [H],4.856

### Deprotonation enthalpy

substituent,molecule,product,deprotonation enthalpy (eV)
hydroxymethyl,NCCC(N)CCO,[NH-]C(CCN)CCO,16.100
acetamido,CC(=O)NCC(N)CCN,CC(=O)NCC([NH-])CCN,16.184
methylsulfonyl,CS(=O)(=O)CC(N)CCN,CS(=O)(=O)CC([NH-])CCN,16.303
chloro,NCCC(N)CCl,[NH-]C(CCl)CCN,16.377
ethynyl,C#CCC(N)CCN,C#CCC([NH-])CCN,16.580
formyl,NCCC(N)CC=O,[NH-]C(CC=O)CCN,16.589
phenyl,NCCC(N)Cc1ccccc1,[NH-]C(CCN)Cc1ccccc1,16.646
methoxy,COCC(N)CCN,COCC([NH-])CCN,16.708
methyl,CCC(N)CCN,CCC([NH-])CCN,16.737
dimethylamino,CN(C)CC(N)CCN,CN(C)CC([NH-])CCN,16.782
cyclopropyl,NCCC(N)CC1CC1,[NH-]C(CCN)CC1CC1,16.787
tert-butyl,CC(C)(C)CC(N)CCN,CC(C)(C)CC([NH-])CCN,16.830